## Enthalpies of isomers of C15H14O2 (computed, isolated molecules, 298.15 K, from a machine-learned potential, ±1.1 kJ/mol)

isomer	ΔH relative to the lowest isomer listed (kJ/mol)
O=C(/C=C/c1ccco1)CCc1ccccc1	0.0
O=C(/C=C\c1ccco1)CCc1ccccc1	14.2